**Geometry (computed, isolated molecules, Å, at the energy minimum)**

21
C10H8N2O
N 0.502 1.751 0.754
H 0.218 -3.658 0.962
H -0.152 6.228 1.008
N -1.317 2.054 -0.525
C -0.334 4.022 0.521
H 1.594 -0.916 1.109
H 0.316 -3.851 -0.785
C -0.229 5.193 0.786
C 0.159 0.502 0.295
H -2.460 -0.220 -1.759
H 2.443 -2.899 -0.561
C -1.590 -0.369 -1.137
C 0.719 -0.757 0.494
C -0.979 0.714 -0.501
C 0.103 -1.824 -0.142
O 2.039 -3.274 0.224
H -1.480 -2.479 -1.439
H 1.263 1.996 1.360
C -0.415 2.632 0.232
C 0.633 -3.223 0.052
C -1.034 -1.622 -0.950

Structure: C#Cc1nc2ccc(CO)cc2[nH]1